## Conformers, computed (isolated molecules, atoms numbered as in the SMILES, hydrogens last, from a machine-learned potential, ±0.4 kJ/mol)

### C=C(C)C[C@H](Br)c1cccs1

conformer	shape	energy above the lowest (kJ/mol)
1	C1-C2-C4-C5 -117°; C2-C4-C5-Br6 -176°; C4-C5-C7-C8 -127°	0.0
2	C1-C2-C4-C5 91°; C2-C4-C5-Br6 -173°; C4-C5-C7-C8 -113°	0.9
3	C1-C2-C4-C5 127°; C2-C4-C5-Br6 -60°; C4-C5-C7-C8 -137°	1.4
4	C1-C2-C4-C5 7°; C2-C4-C5-Br6 -170°; C4-C5-C7-C8 -141°	2.9
5	C1-C2-C4-C5 -115°; C2-C4-C5-Br6 -175°; C4-C5-C7-C8 54°	3.1

### C=C[C@H](Br)CBr

conformer	shape	energy above the lowest (kJ/mol)
1	C1-C2-C3-Br4 -116°; C2-C3-C5-Br6 -67°	0.0
2	C1-C2-C3-Br4 115°; C2-C3-C5-Br6 -72°	4.5
3	C1-C2-C3-Br4 -118°; C2-C3-C5-Br6 -174°	6.7
4	C1-C2-C3-Br4 -116°; C2-C3-C5-Br6 57°	7.5
5	C1-C2-C3-Br4 117°; C2-C3-C5-Br6 -172°	10.6

### C=C[C@H](Br)CC(F)F

conformer	shape	energy above the lowest (kJ/mol)
1	C1-C2-C3-Br4 -115°; C2-C3-C5-C6 -176°; C3-C5-C6-F7 60°	0.0
2	C1-C2-C3-Br4 120°; C2-C3-C5-C6 -175°; C3-C5-C6-F7 60°	1.9
3	C1-C2-C3-Br4 -118°; C2-C3-C5-C6 -64°; C3-C5-C6-F7 -179°	2.1
4	C1-C2-C3-Br4 -114°; C2-C3-C5-C6 62°; C3-C5-C6-F7 -69°	6.3
5	C1-C2-C3-Br4 110°; C2-C3-C5-C6 -69°; C3-C5-C6-F7 -178°	7.6

### C=C[C@H](Br)C[C@H]1CO1

conformer	shape	energy above the lowest (kJ/mol)
1	C1-C2-C3-Br4 -118°; C2-C3-C5-C6 -66°; C3-C5-C6-C7 -140°	0.0
2	C1-C2-C3-Br4 -111°; C2-C3-C5-C6 57°; C3-C5-C6-C7 -149°	2.1
3	C1-C2-C3-Br4 -115°; C2-C3-C5-C6 -176°; C3-C5-C6-C7 88°	3.2
4	C1-C2-C3-Br4 -115°; C2-C3-C5-C6 -66°; C3-C5-C6-C7 94°	4.2
5	C1-C2-C3-Br4 113°; C2-C3-C5-C6 -71°; C3-C5-C6-C7 -140°	5.7